**Conformers (calculated, isolated molecules, atoms numbered as in the SMILES, hydrogens last, ±0.4 kJ/mol)**

Nc1ccc([C@H](CC=O)CC(F)F)cc1:

conformer,shape,relative energy (kJ/mol)
1,H16-N1-C2-C3 -25°; C4-C5-C6-C7 -120°; C5-C6-C7-C8 166°; C6-C7-C8-O9 -5°; C5-C6-C10-C11 -57°,0.0
2,H16-N1-C2-C3 -157°; C4-C5-C6-C7 56°; C5-C6-C7-C8 58°; C6-C7-C8-O9 -137°; C5-C6-C10-C11 -59°,0.8
3,H16-N1-C2-C3 -157°; C4-C5-C6-C7 59°; C5-C6-C7-C8 151°; C6-C7-C8-O9 -9°; C5-C6-C10-C11 -178°,2.6
4,H16-N1-C2-C3 -157°; C4-C5-C6-C7 -147°; C5-C6-C7-C8 163°; C6-C7-C8-O9 -4°; C5-C6-C10-C11 52°,3.0
5,H16-N1-C2-C3 -156°; C4-C5-C6-C7 75°; C5-C6-C7-C8 73°; C6-C7-C8-O9 13°; C5-C6-C10-C11 -156°,5.5

C[S@](=O)/C=C/C=N\c1ccccc1:

conformer,shape,relative energy (kJ/mol)
1,C1-S2-C4-C5 117°; C4-C5-C6-N7 180°; C6-N7-C8-C9 -122°,0.0
2,C1-S2-C4-C5 120°; C4-C5-C6-N7 178°; C6-N7-C8-C9 121°,0.0
3,C1-S2-C4-C5 119°; C4-C5-C6-N7 178°; C6-N7-C8-C9 92°,1.2